## Calculated geometry (gas phase, Å, at the energy minimum)

26
C8H15NS2
H 0.036 2.171 3.409
H -1.286 2.163 2.222
H 1.542 1.711 1.728
H 1.938 0.074 -2.557
C -0.110 -0.381 0.950
C 1.385 0.889 -0.666
H -1.416 -2.617 2.036
H -1.546 -0.148 -1.695
C -1.099 -1.070 -1.315
H 0.370 0.846 -2.556
C 0.333 -1.169 -1.849
H 2.209 0.357 -0.181
H -2.187 -0.607 0.486
C 1.023 0.189 -1.974
H 0.295 -1.613 -2.845
H -1.705 -1.883 -1.718
H 0.923 -1.854 -1.235
H 1.743 1.895 -0.891
C 0.250 1.002 0.341
C -0.320 1.734 2.482
C -1.246 -1.087 0.215
N 0.608 1.936 1.402
S -0.505 -0.085 2.708
H -0.646 1.406 -0.143
S -1.360 -2.837 0.717
H 0.772 -1.022 0.928

Structure: S[C@@H]1CCCC[C@@H]2NCS[C@@H]12

26
C8H15NS2
H -0.100 -2.322 -0.416
C -1.711 0.090 2.202
C 0.478 -0.876 -1.909
H 1.508 -2.525 -1.034
H 2.249 -0.469 0.220
H 1.744 -1.830 1.197
C 1.379 -1.064 0.512
C -0.405 0.341 -1.638
C 0.417 -0.181 1.306
S -1.503 1.702 1.332
N -0.847 -0.863 1.563
H 0.870 1.935 1.185
C 0.158 1.246 0.732
H 1.368 1.356 -1.011
H -1.350 0.060 -1.164
H -2.753 -0.212 2.148
S -0.107 3.102 -1.304
H -0.667 0.789 -2.596
H -1.265 -1.136 0.683
H 1.417 -0.518 -2.341
H -1.415 3.028 -1.021
H 0.004 -1.489 -2.679
H 0.864 -0.014 2.290
C 0.298 1.402 -0.789
C 0.792 -1.766 -0.712
H -1.421 0.216 3.243

Structure: S[C@@H]1CCCC[C@@H]2NCS[C@H]12

26
C8H15NS2
C 1.606 2.643 0.364
H -0.531 -0.201 1.623
H -1.428 1.337 -1.841
H -1.782 0.783 -0.224
H -2.123 -0.843 -2.261
C -1.112 0.627 -1.076
C 0.301 1.025 -0.681
N 0.263 2.335 -0.041
H -0.665 -2.747 1.252
C -0.342 -2.042 0.483
C 0.259 -0.813 1.182
H -1.814 -2.760 -0.870
C -1.521 -1.796 -0.448
H 1.632 3.415 1.127
C -1.274 -0.804 -1.577
H -0.330 2.277 0.781
H 2.186 2.962 -0.500
H 1.658 -0.664 -0.420
H 1.750 -0.391 3.007
H -0.397 -1.103 -2.159
H 0.894 1.146 -1.592
H -2.375 -1.445 0.138
S 2.345 1.095 1.036
H 0.466 -2.534 -0.065
S 1.229 -1.535 2.549
C 1.105 0.031 0.214

Structure: S[C@@H]1CCCC[C@H]2NCS[C@@H]12

24
C9H10ClFN2O
H -2.406 0.928 -1.688
Cl 5.034 -0.399 -0.270
F -4.041 -1.349 1.601
C 3.349 -0.005 -0.319
C -0.827 0.974 -0.395
N -2.012 -0.908 0.592
H 3.543 1.587 1.102
H 1.129 2.147 1.035
H -2.070 -1.188 -0.374
H -0.925 2.047 -0.216
H -0.959 0.831 -2.425
H 0.484 -0.983 -1.808
C -2.681 -1.634 1.603
C 2.867 1.035 0.466
O -1.393 0.830 1.930
H -2.284 -1.342 2.569
C 1.516 1.347 0.418
H 2.897 -1.538 -1.743
H -2.584 -2.702 1.427
N -1.482 0.519 -1.617
C 2.503 -0.731 -1.143
C 1.149 -0.412 -1.178
C 0.647 0.631 -0.404
C -1.454 0.312 0.835

Structure: N[C@@H](C(=O)NCF)c1ccc(Cl)cc1